Conformers (computed, gas phase, atoms numbered as in the SMILES, hydrogens last, machine-learned potential, ±0.1 kcal/mol):

NNc1ccccc1CO[C@H]1CCOC[C@]1(N)C(F)F

conformer	shape	ΔE (kcal/mol)
1	H21-N1-N2-C3 -145°; N1-N2-C3-C4 20°; C7-C8-C9-O10 -123°; C8-C9-O10-C11 69°; C9-O10-C11-C12 96°; O10 on C11 axial; N17 on C16 equatorial; C18 on C16 axial; hydrogen bond N2-H···O10 2.06 Å	0.00
2	H21-N1-N2-C3 -142°; N1-N2-C3-C4 23°; C7-C8-C9-O10 -126°; C8-C9-O10-C11 48°; C9-O10-C11-C12 70°; O10 on C11 axial; N17 on C16 equatorial; C18 on C16 axial; hydrogen bond N2-H···O10 2.08 Å	2.26
3	H21-N1-N2-C3 -149°; N1-N2-C3-C4 14°; C7-C8-C9-O10 -119°; C8-C9-O10-C11 175°; C9-O10-C11-C12 85°; O10 on C11 axial; N17 on C16 equatorial; C18 on C16 axial; hydrogen bond N2-H···O10 2.11 Å	4.66
4	H21-N1-N2-C3 -98°; N1-N2-C3-C4 -12°; C7-C8-C9-O10 122°; C8-C9-O10-C11 178°; C9-O10-C11-C12 95°; O10 on C11 axial; N17 on C16 equatorial; C18 on C16 axial; hydrogen bond N2-H···N17 2.28 Å; hydrogen bond N2-H···O10 2.09 Å	6.24
5	H21-N1-N2-C3 84°; N1-N2-C3-C4 -23°; C7-C8-C9-O10 -75°; C8-C9-O10-C11 -74°; C9-O10-C11-C12 96°; O10 on C11 axial; N17 on C16 equatorial; C18 on C16 axial	6.87

C=CC[C@H](CC#N)c1ccccc1

conformer	shape	ΔE (kcal/mol)
1	C1-C2-C3-C4 114°; C2-C3-C4-C5 -61°; C3-C4-C5-C6 -57°; C3-C4-C8-C9 48°	0.00
2	C1-C2-C3-C4 117°; C2-C3-C4-C5 -176°; C3-C4-C5-C6 61°; C3-C4-C8-C9 -119°	0.39
3	C1-C2-C3-C4 -111°; C2-C3-C4-C5 61°; C3-C4-C5-C6 60°; C3-C4-C8-C9 -90°	0.42
4	C1-C2-C3-C4 -116°; C2-C3-C4-C5 -174°; C3-C4-C5-C6 61°; C3-C4-C8-C9 -121°	0.63
5	C1-C2-C3-C4 117°; C2-C3-C4-C5 -177°; C3-C4-C5-C6 174°; C3-C4-C8-C9 -124°	0.91

C#C[C@](C)(NC(=O)Nc1ccccn1)Oc1snc(N)c1OC

conformer	shape	ΔE (kcal/mol)
1	C2-C3-N5-C6 179°; C3-N5-C6-O7 -25°; N5-C6-N8-C9 -18°; C6-N8-C9-C10 -159°; C2-C3-O15-C16 98°; hydrogen bond N5-H···N14 1.87 Å	0.00
2	C2-C3-N5-C6 178°; C3-N5-C6-O7 -11°; N5-C6-N8-C9 -8°; C6-N8-C9-C10 -177°; C2-C3-O15-C16 -68°; hydrogen bond N5-H···N14 1.88 Å	0.72
3	C2-C3-N5-C6 -43°; C3-N5-C6-O7 151°; N5-C6-N8-C9 175°; C6-N8-C9-C10 2°; C2-C3-O15-C16 -178°	1.19
4	C2-C3-N5-C6 -51°; C3-N5-C6-O7 9°; N5-C6-N8-C9 7°; C6-N8-C9-C10 177°; C2-C3-O15-C16 -56°; hydrogen bond N5-H···N14 1.88 Å	1.26
5	C2-C3-N5-C6 173°; C3-N5-C6-O7 -157°; N5-C6-N8-C9 -179°; C6-N8-C9-C10 14°; C2-C3-O15-C16 -75°	2.63

CC#CC[C@H](Br)c1ccncc1

conformer	shape	ΔE (kcal/mol)
1	C3-C4-C5-Br6 -176°; C4-C5-C7-C8 -117°	0.00
2	C3-C4-C5-Br6 -63°; C4-C5-C7-C8 -116°	0.89
3	C3-C4-C5-Br6 65°; C4-C5-C7-C8 79°	1.17

O=C(Cc1cccs1)/N=C/S

conformer	shape	ΔE (kcal/mol)
1	O1-C2-C3-C4 113°; C2-C3-C4-C5 -93°; O1-C2-N9-C10 -40°; N9-C10-S11-H18 -1°	0.00
2	O1-C2-C3-C4 118°; C2-C3-C4-C5 106°; O1-C2-N9-C10 -43°; N9-C10-S11-H18 -2°	0.01
3	O1-C2-C3-C4 124°; C2-C3-C4-C5 103°; O1-C2-N9-C10 -42°; N9-C10-S11-H18 -1°	0.02
4	O1-C2-C3-C4 -119°; C2-C3-C4-C5 -105°; O1-C2-N9-C10 46°; N9-C10-S11-H18 -178°	0.68

18
O=C(Cc1cccs1)/N=C/S conformer 1, 0.00 kcal/mol
O -0.817 1.847 -1.974
C -0.355 1.604 -0.885
C -1.190 1.176 0.302
C -0.879 -0.239 0.690
C -1.523 -1.369 0.264
C -0.957 -2.562 0.790
C 0.110 -2.314 1.605
S 0.430 -0.637 1.731
N 1.024 1.719 -0.576
C 1.818 1.311 -1.484
S 3.544 1.405 -1.358
H -2.237 1.256 0.021
H -0.987 1.857 1.128
H -2.376 -1.340 -0.398
H -1.326 -3.553 0.578
H 0.720 -3.023 2.137
H 1.469 0.861 -2.414
H 3.533 2.000 -0.158

18
O=C(Cc1cccs1)/N=C/S conformer 2, 0.01 kcal/mol
O 2.163 -1.938 0.702
C 1.472 -1.276 -0.034
C 0.098 -1.704 -0.503
C -0.945 -0.739 -0.027
C -1.629 0.195 -0.754
C -2.499 0.990 0.042
C -2.453 0.648 1.362
S -1.358 -0.640 1.642
N 1.876 -0.030 -0.574
C 2.454 0.753 0.246
S 3.096 2.302 -0.196
H -0.083 -2.712 -0.138
H 0.093 -1.709 -1.592
H -1.505 0.308 -1.820
H -3.129 1.774 -0.347
H -3.006 1.075 2.181
H 2.587 0.509 1.301
H 2.769 2.192 -1.490

18
O=C(Cc1cccs1)/N=C/S conformer 3, 0.02 kcal/mol
O 2.356 -1.549 -1.114
C 1.766 -0.707 -0.482
C 1.306 0.611 -1.067
C -0.169 0.797 -0.889
C -0.820 1.588 0.015
C -2.235 1.455 -0.047
C -2.631 0.557 -0.994
S -1.291 -0.124 -1.815
N 1.469 -0.830 0.898
C 1.061 -1.979 1.264
S 0.695 -2.388 2.909
H 1.823 1.413 -0.539
H 1.599 0.632 -2.114
H -0.298 2.235 0.705
H -2.924 2.003 0.577
H -3.633 0.271 -1.263
H 0.905 -2.800 0.563
H 1.020 -1.182 3.394

18
O=C(Cc1cccs1)/N=C/S conformer 4, 0.68 kcal/mol
O -1.479 2.577 -0.199
C -1.221 1.445 -0.529
C -1.843 0.221 0.110
C -0.789 -0.642 0.733
C -0.288 -1.827 0.273
C 0.766 -2.336 1.081
C 1.052 -1.519 2.136
S 0.040 -0.137 2.155
N -0.325 1.126 -1.576
C 0.774 1.763 -1.567
S 1.932 1.523 -2.842
H -2.345 -0.353 -0.668
H -2.578 0.560 0.837
H -0.660 -2.308 -0.620
H 1.284 -3.262 0.888
H 1.790 -1.660 2.907
H 1.042 2.473 -0.783
H 2.847 2.356 -2.337

O=C(Cc1cccs1)/N=C\S

conformer	shape	ΔE (kcal/mol)
1	O1-C2-C3-C4 -106°; C2-C3-C4-C5 -93°; O1-C2-N9-C10 71°; N9-C10-S11-H18 -7°	0.00
2	O1-C2-C3-C4 -103°; C2-C3-C4-C5 83°; O1-C2-N9-C10 71°; N9-C10-S11-H18 -6°	0.08
3	O1-C2-C3-C4 106°; C2-C3-C4-C5 -84°; O1-C2-N9-C10 -70°; N9-C10-S11-H18 -170°	1.37

18
O=C(Cc1cccs1)/N=C\S conformer 1, 0.00 kcal/mol
O 2.310 0.722 1.631
C 1.646 -0.178 1.173
C 1.694 -0.592 -0.286
C 0.448 -0.117 -0.971
C -0.725 -0.795 -1.156
C -1.740 0.005 -1.748
C -1.319 1.279 -1.997
S 0.308 1.510 -1.516
N 0.781 -0.962 1.947
C -0.306 -0.508 2.420
S -1.041 1.071 2.250
H 2.587 -0.155 -0.728
H 1.748 -1.678 -0.352
H -0.852 -1.829 -0.871
H -2.732 -0.349 -1.983
H -1.869 2.086 -2.450
H -0.919 -1.168 3.027
H -0.021 1.658 1.610

18
O=C(Cc1cccs1)/N=C\S conformer 2, 0.08 kcal/mol
O -0.208 0.072 2.779
C -0.342 -0.680 1.841
C 0.825 -1.209 1.028
C 0.896 -0.455 -0.267
C 1.487 0.760 -0.488
C 1.290 1.238 -1.812
C 0.548 0.378 -2.570
S 0.091 -1.010 -1.681
N -1.585 -1.170 1.424
C -2.450 -0.435 0.857
S -2.371 1.252 0.397
H 1.733 -1.042 1.604
H 0.695 -2.275 0.854
H 2.043 1.286 0.274
H 1.684 2.170 -2.185
H 0.255 0.481 -3.601
H -3.402 -0.878 0.580
H -1.188 1.517 0.967

18
O=C(Cc1cccs1)/N=C\S conformer 3, 1.37 kcal/mol
O -0.043 2.089 1.974
C 0.529 1.709 0.982
C 1.502 0.547 0.968
C 0.857 -0.644 0.323
C 0.028 -1.558 0.915
C -0.474 -2.524 0.002
C -0.019 -2.322 -1.270
S 1.016 -0.963 -1.358
N 0.386 2.340 -0.267
C -0.699 2.262 -0.917
S -2.131 1.370 -0.419
H 1.753 0.317 2.001
H 2.404 0.839 0.433
H -0.212 -1.530 1.968
H -1.136 -3.330 0.276
H -0.227 -2.903 -2.152
H -0.781 2.782 -1.865
H -2.754 1.519 -1.592